# Conformers, calculated (gas phase, atoms numbered as in the SMILES, hydrogens last, from a machine-learned potential, ±0.1 kcal/mol)

## C=CC[C@@H](C=C)N/C=C/c1ccc(Cl)cc1

conformer  shape                                                                                      energy above the lowest (kcal/mol)
1          C1-C2-C3-C4 118°; C2-C3-C4-C5 179°; C3-C4-C5-C6 -104°; C3-C4-N7-C8 161°; C4-N7-C8-C9 14°   0.00
2          C1-C2-C3-C4 -121°; C2-C3-C4-C5 169°; C3-C4-C5-C6 123°; C3-C4-N7-C8 161°; C4-N7-C8-C9 151°  1.68
3          C1-C2-C3-C4 -111°; C2-C3-C4-C5 -69°; C3-C4-C5-C6 -11°; C3-C4-N7-C8 67°; C4-N7-C8-C9 18°    1.85
4          C1-C2-C3-C4 116°; C2-C3-C4-C5 -63°; C3-C4-C5-C6 143°; C3-C4-N7-C8 68°; C4-N7-C8-C9 15°     2.09

## C=CC[C@@H](C=C)N/C=C\c1ccc(Cl)cc1

conformer  shape                                                                                      energy above the lowest (kcal/mol)
1          C1-C2-C3-C4 -112°; C2-C3-C4-C5 -66°; C3-C4-C5-C6 119°; C3-C4-N7-C8 166°; C4-N7-C8-C9 156°  0.00
2          C1-C2-C3-C4 100°; C2-C3-C4-C5 175°; C3-C4-C5-C6 -4°; C3-C4-N7-C8 -66°; C4-N7-C8-C9 147°    1.01
3          C1-C2-C3-C4 113°; C2-C3-C4-C5 -69°; C3-C4-C5-C6 125°; C3-C4-N7-C8 159°; C4-N7-C8-C9 154°   1.67
4          C1-C2-C3-C4 114°; C2-C3-C4-C5 -68°; C3-C4-C5-C6 136°; C3-C4-N7-C8 64°; C4-N7-C8-C9 -149°   1.82
5          C1-C2-C3-C4 -124°; C2-C3-C4-C5 62°; C3-C4-C5-C6 -123°; C3-C4-N7-C8 174°; C4-N7-C8-C9 155°  2.07

## C=C[C@@H]1CC[C@@H](C(C)(C)C)C1

conformer  shape                                energy above the lowest (kcal/mol)
1          C1-C2-C3-C4 -122°; C5-C6-C7-C8 -55°  0.00
2          C1-C2-C3-C4 127°; C5-C6-C7-C8 -55°   0.81
3          C1-C2-C3-C4 -125°; C5-C6-C7-C8 -63°  1.11
4          C1-C2-C3-C4 0°; C5-C6-C7-C8 62°      1.11